# Calculated bond strengths (gas phase, 298.15 K, some bonds left out, machine-learned potential, ±0.5 kcal/mol)

## NCNc1nn[nH]n1

bond: radicals formed, bond dissociation enthalpy (kcal/mol)
- C-N: [NH]CN + [c]1nn[nH]n1, 113.3
- N-H: [NH]CNc1nn[nH]n1 + [H], 102.1
- N-H: NC[N]c1nn[nH]n1 + [H], 95.0
- C-H: N[CH]Nc1nn[nH]n1 + [H], 93.2
- N-H: NCNC1=N[N]N=N1 + [H], 93.2
- C-N: [NH2] + [CH2]Nc1nn[nH]n1, 82.3
- C-N: [CH2]N + [NH]c1nn[nH]n1, 76.5

## COC(=O)C(O)C1CC1

- O-H: COC(=O)C([O])C1CC1 + [H], 110.5
- C-H: COC(=O)C(O)C1[CH]C1 + [H], 109.2
- C-H: COC(=O)C(O)[C]1CC1 + [H], 108.4
- C-O: C[O] + O=[C]C(O)C1CC1, 102.2
- C-H: [CH2]OC(=O)C(O)C1CC1 + [H], 100.0
- C-C: CO[C]=O + O[CH]C1CC1, 89.5
- C-O: COC(=O)[CH]C1CC1 + [OH], 87.0
- C-C: COC(=O)[CH]O + [CH]1CC1, 85.2
- C-H: COC(=O)[C](O)C1CC1 + [H], 80.7

## CC#CCC(=O)O

- C-C: [CH3] + [C]#CCC(=O)O, 126.5
- C-C: [C]#CC + [CH2]C(=O)O, 118.2
- O-H: CC#CCC([O])=O + [H], 109.2
- C-O: CC#CC[C]=O + [OH], 108.8
- C-H: [CH2]C#CCC(=O)O + [H], 91.5
- C-H: CC#C[CH]C(=O)O + [H], 84.4
- C-C: [CH2]C#CC + O=[C]O, 79.0

## CN(C)CC(C)(C)CN

- C-H: [CH2]C(C)(CN)CN(C)C + [H], 101.9
- N-H: CN(C)CC(C)(C)C[NH] + [H], 98.8
- C-H: CN(C)[CH]C(C)(C)CN + [H], 94.9
- C-H: [CH2]N(C)CC(C)(C)CN + [H], 92.3
- C-H: CN(C)CC(C)(C)[CH]N + [H], 91.8
- C-N: [CH2]C(C)(C)CN(C)C + [NH2], 87.0
- C-C: C[C](CN)CN(C)C + [CH3], 86.4
- C-N: C[N]C + [CH2]C(C)(C)CN, 78.5
- C-C: C[C](C)CN(C)C + [CH2]N, 78.1
- C-C: [CH2]N(C)C + C[C](C)CN, 77.8
- C-N: [CH3] + C[N]CC(C)(C)CN, 76.0